# Geometry (calculated, gas phase, Å, at the energy minimum)

## C[C@H]1CC[C@H](Oc2cc(C(N)=O)cc([C@H](C)O)c2)C1, C15H21NO3

Rotational constants (GHz): 0.527, 0.196, 0.160

40
C[C@H]1CC[C@H](Oc2cc(C(N)=O)cc([C@H](C)O)c2)C1 C15H21NO3
O 0.7366 -1.0930 0.8347
C -0.0500 2.3875 1.4063
C 0.5382 0.2121 0.5247
H -0.2643 2.7227 3.4941
H 0.9902 0.1783 -1.5995
C 0.7356 -4.3839 -0.2129
C 0.1615 1.0323 1.5941
C 0.4814 2.1289 -0.9293
C 1.5818 -3.2917 0.4477
C 0.1138 2.9425 0.1342
H -0.0106 4.0101 0.0161
C 0.6982 0.7615 -0.7409
C -0.4784 3.2587 2.5639
H -2.5458 2.6640 2.5192
O 1.2596 1.9928 -3.1713
H 1.2211 -4.7482 -1.1226
C 1.1518 -1.9729 -0.2178
N 0.1951 3.8918 -2.5812
H -0.8935 -4.6338 -2.4891
H -2.2396 4.1985 3.3563
C -1.4385 -4.4171 -1.5685
H -2.3236 -3.8382 -1.8321
H 0.0536 0.5836 2.5732
H -0.7592 -1.5464 -1.1956
C -0.0137 -2.3387 -1.1448
H -2.1808 4.1239 1.5890
H 1.9753 -1.4995 -0.7534
H -0.4883 4.3112 -1.9811
C 0.6793 2.6445 -2.3222
H 0.5694 -5.2409 0.4384
C -1.9584 3.5801 2.5062
H 1.3452 -3.2162 1.5085
H -1.7708 -5.3644 -1.1443
H 2.6521 -3.4644 0.3581
H 0.2281 4.1884 -3.5396
O 0.2007 4.5096 2.5613
H 0.3681 -2.5008 -2.1573
H 1.1447 4.3353 2.5576
C -0.5528 -3.6598 -0.5981
H -1.1130 -3.4486 0.3183

## C[C@H]1CC[C@@H](Oc2cc(C(N)=O)cc([C@H](C)O)c2)C1, C15H21NO3

Rotational constants (GHz): 0.563, 0.187, 0.150

40
C[C@H]1CC[C@@H](Oc2cc(C(N)=O)cc([C@H](C)O)c2)C1 C15H21NO3
H -2.0154 -4.2734 -1.7324
C -0.9858 3.5885 0.6918
H 0.1866 -4.3162 3.7574
H -0.0951 5.4284 -1.2317
H 1.2802 6.0615 -0.3265
C 0.0281 -2.6677 2.6037
O 0.5142 -4.6878 -2.2182
H -0.2342 -4.1022 0.2205
H -1.3197 1.4273 0.9764
C -1.6153 -3.7674 -2.6100
C 0.1088 -2.1970 1.1834
H -1.4522 3.5163 -0.2947
H 0.3952 -0.2096 1.8783
H 1.4917 1.4943 1.1935
H 0.3496 -0.7590 -2.3823
C -0.0334 -3.0473 0.0951
O 0.6206 0.9859 -0.5936
C -0.1517 -3.4404 -2.3916
C 0.2928 5.6103 -0.2280
C 0.3522 4.3123 0.5547
H 0.2394 -2.9334 -3.2796
H 1.0225 3.2121 -1.1682
H -1.6848 4.0957 1.3557
H 2.2940 3.4059 0.0377
C 0.3183 -0.8281 0.9982
C -0.5851 2.2012 1.1903
H -1.7256 -4.4213 -3.4728
H 0.5073 -4.6088 2.0925
C 0.7595 1.9044 0.4961
H 1.4448 -4.5073 -2.0679
C 0.2726 -1.1779 -1.3871
C 1.2266 3.2380 -0.0954
N 0.1302 -4.0118 2.8025
C 0.4046 -0.3181 -0.2907
H -0.4376 2.2210 2.2716
H 0.7327 4.5163 1.5613
O -0.1388 -1.8926 3.5281
C 0.0471 -2.5313 -1.2014
H -0.3597 6.3347 0.2590
H -2.1854 -2.8551 -2.7758

## C[C@H]1CC[C@@H](Oc2cc(C(N)=O)cc([C@@H](C)O)c2)C1, C15H21NO3

Rotational constants (GHz): 0.569, 0.185, 0.148

40
C[C@H]1CC[C@@H](Oc2cc(C(N)=O)cc([C@@H](C)O)c2)C1 C15H21NO3
H 3.1038 -3.0097 2.0372
H 1.8188 -1.9347 5.6001
H 1.4351 0.6754 1.6322
H 1.6169 0.7287 -0.5137
C -1.0126 1.3170 -2.5524
H -4.0823 0.1975 -1.6477
H 1.0346 -3.1680 4.6123
H 2.9987 -1.0777 3.5657
H -3.2377 -0.3238 -3.7524
C 1.4586 1.8085 -2.8621
H 2.9379 -0.9045 0.8527
H -2.5383 -0.1847 0.0814
C -1.7546 0.2330 -0.5376
C 1.9248 -2.5430 4.7017
H 1.3493 -3.1740 2.1157
H -3.4258 2.9858 -2.6809
C 2.0889 -1.6795 3.4657
C 0.2937 1.2763 -2.0840
H 1.5677 -1.7534 0.1533
C 1.9819 -1.3759 1.0864
H 0.4541 1.6578 -4.6581
O -3.5956 0.5577 -3.6263
C -0.4404 0.2059 -0.0575
O 2.5364 2.0229 -2.3373
H -3.9930 2.5988 -1.0509
C 1.0384 -0.3366 1.7305
C 0.9085 -0.7466 3.1981
H -5.0532 2.3292 -2.4488
C 0.5866 0.7296 -0.8318
H 2.7843 -3.1985 4.8409
O -0.2763 -0.3536 1.1665
C -3.4764 0.8862 -2.2452
C 2.1731 -2.4558 2.1524
C -2.0456 0.7936 -1.7696
H 2.0471 2.3044 -4.7281
N 1.2407 2.0567 -4.1840
H -0.0218 -1.3106 3.3017
H -1.2618 1.7672 -3.5033
H 0.8607 0.1074 3.8716
C -4.0252 2.2909 -2.0943

## CS(=O)(=O)[C@H]1CN[C@H](NN)C[C@@H]1C(F)F, C7H15F2N3O2S

Rotational constants (GHz): 0.645, 0.433, 0.300

30
CS(=O)(=O)[C@H]1CN[C@H](NN)C[C@@H]1C(F)F C7H15F2N3O2S
H -4.0595 1.6531 -0.6268
N -2.8306 0.3234 0.2982
C -1.5825 0.3510 -0.4641
C 2.4843 1.6562 -0.4897
C 1.0157 -2.4972 -0.7148
C -1.0392 -1.0758 -0.5269
O 3.4506 -0.7269 -0.1567
H -1.3853 -1.6221 0.3525
H -0.6866 0.0859 1.9539
H 2.0996 -2.5604 -0.6974
F 0.5689 -3.0075 -1.8955
H 2.0779 1.3620 -1.4517
H -1.4253 -1.5898 -1.4051
C 1.0186 -0.4470 0.7506
O 3.0848 0.7007 1.8437
H 1.8439 2.3873 -0.0092
S 2.6586 0.2419 0.5528
N -0.6134 1.2329 0.1598
H 0.8398 -0.5242 -1.4096
F 0.5231 -3.3021 0.2709
H -1.1035 2.0734 0.4412
H 0.5560 1.3295 1.8966
C 0.0293 0.5894 1.2963
H -1.7598 0.7371 -1.4753
C 0.4885 -1.0883 -0.5437
H 1.2008 -1.2155 1.5069
H -3.4273 -0.4148 -0.0621
H -4.0554 1.7162 1.0107
H 3.4981 2.0349 -0.6026
N -3.4702 1.5967 0.1971

## NC[C@H]1CCCCC[C@@](O)(CN)N1, C9H21N3O

Rotational constants (GHz): 0.879, 0.750, 0.511

34
NC[C@H]1CCCCC[C@@](O)(CN)N1 C9H21N3O
C 0.0760 -2.0871 -1.4720
H 1.9664 -1.1631 -1.8732
H 0.6867 -0.6470 -2.9580
C 1.7469 1.4129 -1.3725
H 1.4656 0.1926 0.8659
H 0.8424 1.4690 3.2166
C -1.8351 0.0225 0.4851
C -1.4307 -1.8386 -1.3181
H 1.8723 3.4492 -1.1214
H 1.7212 1.6375 -2.4393
H 0.4668 -2.4606 -0.5254
H -0.2752 0.8022 -1.3551
H -1.4347 -2.0788 0.8210
N 0.6126 0.0339 0.3454
H -1.9437 -2.7638 -1.5876
C -1.9347 -1.4495 0.0805
N 1.4945 2.6528 -0.6287
H -1.7659 -1.0922 -2.0463
C 0.9078 -0.8875 -1.9134
H 2.7345 0.9898 -1.1572
H -2.6058 0.2528 1.2233
N 0.9125 0.4705 3.0695
C -0.3589 -0.0062 2.5287
H 1.9564 2.6250 0.2710
H -1.2284 0.3379 3.0968
C -0.5155 0.4980 1.0979
H -2.0639 0.6563 -0.3742
H -0.3515 -1.0949 2.5269
C 0.6832 0.3649 -1.0685
H -2.9927 -1.7178 0.1232
H 1.0974 0.0438 3.9658
H 0.2273 -2.8788 -2.2088
O -0.5904 1.9293 1.2332
H -0.1434 2.3251 0.4690

## O=[N+]([O-])[C@H]1CNC[C@H]1S(=O)(=O)c1ccon1, C7H9N3O5S

Rotational constants (GHz): 0.858, 0.426, 0.368

25
O=[N+]([O-])[C@H]1CNC[C@H]1S(=O)(=O)c1ccon1 C7H9N3O5S
C -2.1919 2.3777 -0.1782
H 1.5249 -2.1345 -1.8632
C -1.0924 1.6416 -0.6809
H 1.2234 0.0848 -1.3239
C 0.8025 -2.0669 -1.0523
O -0.3727 3.6320 -0.4097
O -0.3615 -1.4961 2.2498
N -0.0102 -0.4284 1.7786
C 1.9757 -1.6665 0.9043
H 1.6015 0.5298 0.9163
O -1.9814 -0.7285 -0.2263
H -2.0592 4.5522 0.3127
C -1.6645 3.6154 -0.0367
O -0.4756 0.6606 2.0758
N 1.3193 -2.7180 0.1445
H -0.1192 -2.5405 -1.3821
C 1.1007 -0.4189 0.7543
O -1.1871 -0.2007 -2.5141
H 2.1211 -1.9544 1.9411
N -0.0127 2.3639 -0.8235
H -3.1787 2.0235 0.0505
S -1.0567 -0.0725 -1.0973
H 2.9485 -1.4456 0.4604
H 0.5409 -3.0543 0.6964
C 0.6053 -0.5558 -0.6963